## Bond strengths of C#CCCC(O)Br (computed, gas phase, 298.15 K, machine-learned potential, ±0.4 kcal/mol)

bond	radicals formed	bond dissociation enthalpy (kcal/mol)
C-Br	C#CCC[CH]O + bromine atom, [Br]	69.3
C-C	C#C[CH2] + [CH2]C(O)Br	77.8
C-H	C#C[CH]CC(O)Br + hydrogen atom, [H]	89.5
C-C	C#CC[CH2] + O[CH]Br	90.2
C-H	C#CCC[C](O)Br + hydrogen atom, [H]	95.7
C-O	C#CCC[CH]Br + hydroxyl radical, [OH]	97.4
C-H	C#CC[CH]C(O)Br + hydrogen atom, [H]	98.3
O-H	C#CCCC([O])Br + hydrogen atom, [H]	105.7
C-C	[C]#C + [CH2]CC(O)Br	125.6
C-H	[C]#CCCC(O)Br + hydrogen atom, [H]	133.6